Electron affinities of radicals, computed (isolated molecules, 298.15 K, ±0.02 eV)

radical,anion,electron affinity (eV)
CN(C)CSCC[NH],CN(C)CSCC[NH-],1.064